Calculated geometry and vibrations (gas phase, Å, at the energy minimum):

S=C(CC1CC1)OCc1ccncc1, C11H13NOS

27
C11H13NOS
H 0.759 2.805 -1.080
H -4.086 2.723 0.618
H 0.275 -2.477 1.320
H 2.559 -1.301 1.586
C 0.471 2.229 -0.203
C 1.488 0.390 0.908
C -0.968 1.804 -0.301
C 2.341 -0.817 0.637
H -0.607 0.053 -1.503
H -0.349 -2.801 -0.360
H 0.635 2.819 0.698
H 3.279 -0.490 0.184
C -1.347 0.680 -1.025
C -1.969 2.554 0.303
S 0.791 0.735 2.338
C -3.291 2.156 0.152
N -3.669 1.078 -0.540
H -3.014 -0.511 -1.665
H 2.455 -3.565 0.727
H 1.850 -3.883 -0.960
H -1.728 3.424 0.898
H 1.518 -1.438 -1.306
C 1.815 -3.253 -0.085
O 1.360 1.107 -0.215
C -2.696 0.362 -1.110
C 0.504 -2.606 0.272
C 1.626 -1.778 -0.286

Harmonic vibrations (cm^-1): 11, 32, 41, 54, 78, 138, 178, 243, 284, 331, 351, 367, 381, 397, 481, 546, 621, 642, 676, 737, 761, 777, 804, 816, 840, 846, 884, 899, 959, 977, 990, 1003, 1009, 1025, 1040, 1056, 1080, 1090, 1109, 1123, 1142, 1200, 1215, 1232, 1239, 1241, 1249, 1261, 1288, 1313, 1346, 1364, 1409, 1420, 1447, 1473, 1478, 1486, 1518, 1533, 1615, 1650, 3050, 3071, 3126, 3127, 3144, 3149, 3172, 3172, 3175, 3194, 3203, 3231, 3244
Zero-point energy: 138.5 kcal/mol
Entropy at 298.15 K (vibrations below 60 cm^-1 counted as 60): 483.1 J/(mol K)
Rotational constants (GHz): 0.948, 0.420, 0.348

S=C(CC1CCC1)OCC1CC1, C10H16OS

28
C10H16OS
C 0.479 2.168 0.033
C -0.767 1.918 -0.805
C -1.994 2.825 -0.568
C 1.413 -2.235 1.221
C -1.666 0.702 -0.484
C 1.607 -3.657 0.775
H -3.771 1.478 -0.171
C -2.891 1.589 -0.799
H 0.918 3.128 -0.228
H -2.122 3.688 -1.218
H 1.771 -4.405 1.535
H 3.027 -0.916 0.656
H -2.033 3.151 0.472
C 1.495 1.089 -0.200
H 0.204 2.171 1.090
S 2.740 1.201 -1.252
H -0.499 1.917 -1.864
H -0.507 -3.336 1.388
H 2.009 -1.447 -0.682
H -1.524 -0.207 -1.065
C 2.004 -1.163 0.371
O 1.193 0.016 0.526
C 0.250 -3.017 0.688
H -1.613 0.455 0.576
H 1.433 -2.050 2.286
H 2.145 -3.820 -0.147
H -3.185 1.504 -1.843
H -0.118 -2.748 -0.291

Harmonic vibrations (cm^-1): 21, 38, 56, 69, 108, 131, 157, 211, 253, 274, 326, 378, 407, 465, 552, 594, 675, 769, 773, 782, 803, 826, 852, 888, 913, 929, 939, 954, 970, 983, 1016, 1038, 1055, 1073, 1081, 1107, 1126, 1137, 1196, 1201, 1204, 1211, 1225, 1244, 1257, 1260, 1266, 1275, 1287, 1296, 1320, 1352, 1372, 1385, 1450, 1476, 1479, 1483, 1490, 1501, 1517, 1522, 3044, 3048, 3053, 3058, 3063, 3070, 3100, 3114, 3118, 3124, 3134, 3146, 3151, 3178, 3234, 3247
Zero-point energy: 152.8 kcal/mol
Entropy at 298.15 K (vibrations below 60 cm^-1 counted as 60): 475.7 J/(mol K)
Rotational constants (GHz): 1.007, 0.502, 0.360

S=C(C[C@H]1CO1)OC[C@@H]1CO1, C7H10O3S

21
C7H10O3S
O 0.336 -0.444 0.035
H -1.068 2.911 2.476
C -1.906 2.613 1.858
C -2.011 1.223 1.427
C 2.803 -1.365 -2.517
H 3.368 -0.900 -3.313
O -1.560 2.230 0.523
H 0.884 -2.237 -0.839
C 1.852 -0.562 -1.753
C -0.983 0.201 1.837
H 1.745 0.490 -1.992
C 0.664 -1.211 -1.131
H -2.990 0.822 1.190
H -1.348 -0.343 2.707
H -2.801 3.216 1.943
H -0.193 -1.211 -1.805
C -0.754 -0.775 0.715
O 3.120 -0.912 -1.201
S -1.757 -2.015 0.367
H 2.645 -2.433 -2.605
H -0.047 0.703 2.078

Harmonic vibrations (cm^-1): 21, 54, 57, 65, 135, 135, 211, 260, 318, 330, 412, 424, 481, 560, 665, 774, 796, 812, 872, 883, 936, 950, 966, 996, 1039, 1100, 1102, 1111, 1160, 1163, 1164, 1175, 1186, 1220, 1251, 1273, 1288, 1289, 1323, 1347, 1378, 1445, 1466, 1473, 1487, 1534, 1539, 3057, 3071, 3114, 3114, 3116, 3132, 3148, 3155, 3210, 3212
Zero-point energy: 104.3 kcal/mol
Entropy at 298.15 K (vibrations below 60 cm^-1 counted as 60): 451.9 J/(mol K)
Rotational constants (GHz): 1.463, 0.501, 0.404